Distorted molecules, calculated positions (Å) and forces (kJ/mol/Å, ±0.9). Atoms in the order of the SMILES, hydrogens last

## C=CCCC(=O)[C@@H](O)CC#N

Energy above the relaxed shape: 14.5 kJ/mol

Positions:
C1 2.616 -0.085 0.235
C2 1.839 0.736 -0.472
C3 1.103 0.327 -1.711
C4 -0.407 0.248 -1.460
C5 -0.748 -0.886 -0.527
O6 -0.280 -1.995 -0.667
C7 -1.728 -0.661 0.620
O8 -2.103 -1.891 1.167
C9 -1.093 0.183 1.745
C10 -0.953 1.601 1.427
N11 -0.853 2.719 1.151
H12 2.774 -1.109 -0.076
H13 3.115 0.249 1.133
H14 1.690 1.755 -0.132
H15 1.282 1.050 -2.508
H16 1.455 -0.645 -2.054
H17 -0.792 1.193 -1.079
H18 -0.933 0.036 -2.394
H19 -2.608 -0.137 0.235
H20 -1.525 -2.545 0.749
H21 -0.194 -0.193 1.984
H22 -1.741 0.084 2.614

Forces:
C1 -2.4 2.5 -1.1
C2 1.3 -1.4 1.2
C3 0.5 2.6 -2.9
C4 -1.3 1.3 -1.3
C5 -0.3 3.1 0.5
O6 1.5 -4.5 -1.1
C7 -9.0 2.8 -1.3
O8 0.7 2.4 0.9
C9 -305.5 127.1 -76.3
C10 -5.5 3.7 -1.6
N11 0.2 1.3 -0.2
H12 0.4 -2.0 -0.5
H13 1.0 0.5 1.3
H14 -0.5 -0.2 -0.4
H15 -0.7 -1.9 2.1
H16 0.4 -0.4 0.7
H17 -0.1 -0.6 -0.1
H18 0.8 0.2 0.8
H19 0.8 -1.5 -0.7
H20 0.5 -1.6 -0.8
H21 322.1 -136.6 84.8
H22 -5.1 2.9 -3.9

## C=C[C@@H]1COC(=O)[C@H]1CO

Energy above the relaxed shape: 132.3 kJ/mol

Positions:
C1 1.176 -0.751 -2.540
C2 0.378 0.016 -1.747
C3 -0.258 -0.367 -0.565
C4 -1.823 -0.512 -0.604
O5 -2.251 -0.371 0.767
C6 -1.248 0.261 1.545
O7 -1.446 0.482 2.643
C8 -0.051 0.511 0.613
C9 1.296 0.287 1.395
O10 1.395 1.249 2.491
H11 1.745 -0.357 -3.417
H12 1.536 -1.694 -2.133
H13 0.103 0.962 -2.141
H14 -0.006 -1.500 -0.263
H15 -2.198 -1.396 -0.963
H16 -2.201 0.389 -1.212
H17 -0.160 1.581 0.391
H18 1.223 -0.795 1.827
H19 2.093 0.392 0.806
H20 0.581 1.156 3.082

Forces:
C1 68.3 84.7 91.4
C2 180.6 -50.5 -391.6
C3 -200.7 -460.5 287.4
C4 86.1 437.5 51.0
O5 82.7 33.4 -8.3
C6 -20.1 -208.0 -633.5
O7 -34.6 124.4 518.7
C8 74.5 65.8 194.8
C9 -481.0 -104.0 384.7
O10 -116.9 -87.9 1.6
H11 -97.0 -31.0 72.0
H12 -23.0 -5.2 -28.7
H13 -15.6 101.4 -20.3
H14 24.3 222.9 -46.5
H15 -60.9 -195.1 -90.8
H16 9.4 -127.9 75.8
H17 30.3 -8.8 -33.1
H18 39.9 165.4 -75.6
H19 303.1 46.4 -212.5
H20 150.5 -3.0 -136.8

## C=C[C@@](O)(CP(C)C)OC

Energy above the relaxed shape: 440.9 kJ/mol

Positions:
C1 -2.443 -1.143 2.071
C2 -1.592 -1.227 1.096
C3 -0.827 -0.229 0.245
O4 -1.641 0.935 0.558
C5 0.531 0.134 0.635
P6 1.356 1.273 -0.335
C7 2.064 0.390 -1.551
C8 2.811 1.602 0.887
O9 -0.684 -0.575 -1.068
C10 -2.143 -0.950 -1.661
H11 -2.910 -0.201 2.209
H12 -2.831 -1.854 2.553
H13 -0.921 -2.148 0.940
H14 -1.167 1.689 0.031
H15 1.081 -1.040 0.622
H16 0.563 0.324 1.842
H17 2.777 -0.357 -1.171
H18 2.838 1.072 -2.277
H19 1.437 0.014 -2.184
H20 3.490 2.419 0.333
H21 3.270 0.770 1.050
H22 2.399 2.087 1.762
H23 -2.535 -1.823 -1.184
H24 -2.751 -0.014 -1.661
H25 -1.832 -1.198 -2.712

Forces:
C1 95.2 573.3 -297.3
C2 514.7 -312.7 -160.8
C3 -300.6 205.4 198.5
O4 133.6 235.7 -295.7
C5 176.5 -606.5 553.9
P6 14.7 527.8 263.3
C7 817.3 124.0 -141.8
C8 -253.0 661.9 -368.7
O9 -407.3 -104.9 -160.4
C10 316.5 161.6 -151.1
H11 -30.9 82.5 25.2
H12 -226.6 -560.7 355.0
H13 -165.7 33.6 40.0
H14 -130.9 -153.7 140.7
H15 -79.7 291.8 -4.2
H16 -10.7 4.3 -295.2
H17 -38.0 -23.9 -11.2
H18 -210.9 -132.0 199.4
H19 -362.2 -234.0 -341.4
H20 -119.4 -189.6 125.9
H21 295.7 -483.4 117.0
H22 0.9 -12.1 17.5
H23 -18.7 -7.4 55.0
H24 42.1 -103.1 36.6
H25 -52.7 22.5 99.8